Calculated positions (Å) and forces (eV/Å, ±0.009), distorted molecules. Atoms in the order of the SMILES, hydrogens last

O/C=N/CCl:

Energy above the relaxed shape: 0.791 eV

atom  x (Å)   y (Å)   z (Å)   Fx (eV/Å)  Fy (eV/Å)  Fz (eV/Å)
O1    2.075   0.773   0.548   -3.435     1.272      2.754
C2    0.643   0.536   0.509   6.617      -3.001     -6.250
N3    0.307   -0.177  -0.530  -1.355     1.622      2.696
C4    -1.140  -0.410  -0.501  1.725      -1.220     -1.833
Cl5   -1.381  -2.141  -0.103  -0.273     0.218      -0.313
H6    2.501   0.395   -0.188  0.159      -0.954     -1.573
H7    0.173   0.947   1.288   -1.996     1.418      2.800
H8    -1.613  0.126   0.240   -1.200     1.146      1.566
H9    -1.526  -0.148  -1.486  -0.243     -0.500     0.153

O=C(CCO)NCc1ccncc1:

Energy above the relaxed shape: 0.456 eV

atom  x (Å)   y (Å)   z (Å)   Fx (eV/Å)  Fy (eV/Å)  Fz (eV/Å)
O1    1.302   1.345   -0.654  0.290      1.737      -0.138
C2    1.499   0.171   -0.482  -0.530     -1.798     0.373
C3    2.713   -0.441  0.169   0.902      0.265      0.375
C4    3.571   0.631   0.842   -0.622     0.728      -0.946
O5    4.042   1.568   -0.119  2.260      -1.198     1.004
N6    0.567   -0.740  -0.858  0.018      -1.420     0.219
C7    -0.688  -0.341  -1.460  -0.524     -0.800     -0.308
C8    -1.810  -0.207  -0.439  -1.132     -2.068     -1.332
C9    -2.935  -1.081  -0.499  0.760      0.149      -0.948
C10   -3.967  -0.936  0.408   1.189      1.162      0.977
N11   -3.903  -0.004  1.395   -0.778     -1.098     -0.791
C12   -2.826  0.771   1.409   -2.410     0.766      2.817
C13   -1.808  0.711   0.570   4.149      1.261      -1.955
H14   3.342   -0.896  -0.611  -0.303     -0.128     0.210
H15   2.429   -1.192  0.926   -0.015     0.135      -0.486
H16   2.981   1.170   1.579   -0.037     -0.137     0.337
H17   4.446   0.197   1.294   0.194      -0.143     0.216
H18   3.324   1.987   -0.521  -1.946     0.829      -0.740
H19   0.680   -1.728  -0.568  -0.095     1.257      -0.373
H20   -0.954  -1.106  -2.240  0.098      0.726      0.767
H21   -0.525  0.605   -1.962  0.062      0.118      -0.014
H22   -3.020  -1.840  -1.295  0.172      0.446      0.473
H23   -4.803  -1.591  0.405   -0.664     -0.309     -0.004
H24   -2.836  1.494   2.215   0.120      0.099      -0.020
H25   -0.914  1.393   0.608   -1.161     -0.575     0.287

CSC[N+](=O)[O-]:

Energy above the relaxed shape: 0.373 eV

atom  x (Å)   y (Å)   z (Å)   Fx (eV/Å)  Fy (eV/Å)  Fz (eV/Å)
C1    0.591   -1.318  0.940   0.014      -0.008     0.022
S2    0.568   0.462   1.219   -0.001     -0.058     0.019
C3    0.266   1.036   -0.443  -0.995     -6.212     0.103
N4    -1.160  0.808   -0.845  0.008      -0.162     -0.005
O5    -1.428  -0.294  -1.307  -0.038     0.023      -0.003
O6    -1.953  1.714   -0.657  0.047      0.016      -0.005
H7    0.797   -1.768  1.909   0.005      -0.001     -0.017
H8    1.382   -1.586  0.243   -0.006     0.001      0.009
H9    -0.369  -1.668  0.574   -0.007     0.005      -0.002
H10   0.878   0.509   -1.168  -0.014     -0.071     0.004
H11   0.409   1.979   -0.464  0.988      6.467      -0.122